**Geometry (calculated, isolated molecules, Å, at the energy minimum)**

22
C6H15N
H 1.7539 1.7643 -1.1729
H -1.4736 -0.0355 -1.7826
C -0.3323 -0.2821 0.6790
H -1.8401 1.8537 -0.0934
C 0.0065 0.7504 -0.3985
H 0.1707 -0.6274 -2.0775
H -0.2665 1.0139 -2.5278
H 0.4513 -3.4743 1.3087
C -0.7632 2.0292 -0.0800
H -1.4290 -0.3679 0.7556
C -0.4168 0.2398 -1.7744
H 1.8131 1.4576 0.5649
C 1.5045 1.0408 -0.3952
H -0.4936 2.4098 0.9065
C 0.0335 -2.4984 1.5472
N 0.2990 -1.5733 0.4572
H 0.0208 0.0929 1.6442
H -0.0601 -1.9717 -0.4004
H -1.0353 -2.6203 1.7683
H 0.5212 -2.1365 2.4518
H 2.0742 0.1299 -0.5678
H -0.5383 2.8050 -0.8129

Structure: CNCC(C)(C)C